Heats of reaction (calculated, isolated molecules, 298.15 K, ±0.7 kcal/mol)

reaction: reaction enthalpy (kcal/mol) | ΔG (kcal/mol)
NCC1CC(N)OC1=O + chlorine (ClCl) = NCC1C(=O)OC(N)C1Cl + hydrogen chloride (Cl): -26.6 | -26.1
NCC1CC(N)OC1=O + methane (C) = CC1CC(N)OC1=O + methylamine (CN): 6.3 | 4.0
NCC1CC(N)OC1=O + chlorine (ClCl) = NCC1CC(N)(Cl)OC1=O + hydrogen chloride (Cl): -31.2 | -30.5
COc1cc(C)on1 + chlorine (ClCl) = COc1cc(CCl)on1 + hydrogen chloride (Cl): -23.8 | -23.3
COc1cc(C)on1 + chlorine (ClCl) = COc1noc(C)c1Cl + hydrogen chloride (Cl): -24.8 | -24.6
COc1cc(C)on1 + chlorine (ClCl) = Cc1cc(OCCl)no1 + hydrogen chloride (Cl): -28.3 | -27.8
COc1cc(C)on1 + nitric acid (O[N+](=O)[O-]) = COc1noc(C)c1[N+](=O)[O-] + water (O): -23.7 | -22.4
CCCC(N)CC(=O)OC + chlorine (ClCl) = CCCC(N)CC(=O)OCCl + hydrogen chloride (Cl): -26.8 | -25.5
CCCC(N)CC(=O)OC + methane (C) = butane (CCCC) + COC(=O)CCN: 5.6 | 3.7
CCCC(N)CC(=O)OC + chlorine (ClCl) = CCCC(N)C(Cl)C(=O)OC + hydrogen chloride (Cl): -25.6 | -24.7
CCCC(N)CC(=O)OC + water (O) = CCCC(N)CC(=O)O + methanol (CO): 4.9 | 4.1
CCCC(N)CC(=O)OC + methane (C) = CCC(=O)OC + CCCCN: 6.9 | 3.9
CN(c1[nH]nc2nccnc12)C1CCC2CCCC2N1 + chlorine (ClCl) = CN(c1[nH]nc2nccnc12)C1CCC2CCCC2(Cl)N1 + hydrogen chloride (Cl): -36.6 | -35.8
CN(c1[nH]nc2nccnc12)C1CCC2CCCC2N1 + chlorine (ClCl) = CN(c1[nH]nc2ncc(Cl)nc12)C1CCC2CCCC2N1 + hydrogen chloride (Cl): -28.6 | -28.2
CN(c1[nH]nc2nccnc12)C1CCC2CCCC2N1 + nitric acid (O[N+](=O)[O-]) = CN(c1[nH]nc2ncc([N+](=O)[O-])nc12)C1CCC2CCCC2N1 + water (O): -25.7 | -24.2
CN(c1[nH]nc2nccnc12)C1CCC2CCCC2N1 + nitric acid (O[N+](=O)[O-]) = CN(c1[nH]nc2nc([N+](=O)[O-])cnc12)C1CCC2CCCC2N1 + water (O): -28.1 | -26.6
CN(c1[nH]nc2nccnc12)C1CCC2CCCC2N1 + chlorine (ClCl) = CN(c1[nH]nc2nccnc12)C1(Cl)CCC2CCCC2N1 + hydrogen chloride (Cl): -30.3 | -29.7
CN(c1[nH]nc2nccnc12)C1CCC2CCCC2N1 + chlorine (ClCl) = CN(c1[nH]nc2nc(Cl)cnc12)C1CCC2CCCC2N1 + hydrogen chloride (Cl): -31.3 | -30.8